Geometry (calculated, gas phase, Å, at the energy minimum)

23
C8H12BrNSi
H 0.771 -2.406 1.346
H -2.042 0.557 2.678
C -0.173 -1.951 1.647
Si -0.171 -0.137 1.226
Br -1.510 1.518 -4.112
H 1.109 0.606 3.208
C 1.657 -0.426 -2.317
C -0.356 0.701 -2.864
H 2.166 0.354 1.815
H 1.151 0.198 -4.320
H -2.637 0.144 1.074
N 1.342 -0.501 -1.025
H 1.183 1.816 1.925
C 0.848 0.164 -3.284
H -0.300 -2.104 2.719
C 1.199 0.745 2.130
H -1.843 1.697 1.352
H -1.650 1.055 -1.187
C 0.164 0.026 -0.625
H 2.608 -0.857 -2.605
C -1.826 0.638 1.612
C -0.712 0.638 -1.525
H -0.979 -2.476 1.133
SMILES: C[Si](C)(C)c1cc(Br)ccn1

31
C11H18O2
H -1.319 0.942 -0.649
H -3.100 -2.415 1.179
C -2.051 3.257 0.307
C 3.095 -0.627 -2.023
H 2.585 -0.639 -2.986
C 1.035 0.445 -1.057
H -1.247 -1.539 -0.260
C -1.121 2.464 0.835
H 3.348 -2.780 -1.950
C -2.667 -0.226 1.568
H -2.605 2.958 -0.573
H -0.180 -2.022 1.073
C -0.809 1.106 0.301
H -0.614 0.155 2.205
H -3.095 0.249 2.448
H -2.143 -2.066 2.630
O 0.299 -0.064 -1.864
H 2.763 1.478 -1.640
H 4.150 -0.430 -2.217
C 2.938 -1.978 -1.339
H 3.455 -1.990 -0.379
H -3.271 0.030 0.697
O 0.621 1.057 0.067
H 1.886 -2.200 -1.160
H -2.282 4.220 0.738
H 2.971 0.525 -0.185
C -1.076 -1.464 0.814
C 2.536 0.511 -1.184
C -1.169 0.009 1.275
C -2.368 -1.741 1.615
H -0.567 2.773 1.715
SMILES: C=C[C@@H](OC(=O)CCC)C1CCC1

33
C12H19NO
H -3.552 2.850 0.300
H 4.555 -3.474 0.694
C 1.108 -1.691 0.912
C -1.632 0.905 0.123
C -0.302 0.181 -0.068
H -1.022 -1.663 0.758
C -3.491 2.350 -0.669
H -1.531 3.836 -1.773
H -0.127 2.871 -1.289
C 1.280 -2.820 0.108
H -2.056 1.399 -1.916
C -1.149 3.133 -1.032
O 0.727 1.140 0.199
C -0.208 -0.967 0.956
H -0.188 0.368 -2.082
N -0.224 -0.377 -1.399
H 0.621 -0.925 -1.503
C -2.057 1.910 -0.949
H 2.078 -0.366 2.293
H -4.174 1.501 -0.652
C 2.513 -3.459 0.029
H 4.273 -1.486 2.143
H 0.437 -3.202 -0.453
C 3.439 -1.860 1.566
H -1.120 3.643 -0.068
H -2.403 0.135 0.187
C 3.597 -2.977 0.755
H 1.569 0.674 0.172
H 2.625 -4.335 -0.594
C 2.203 -1.225 1.646
H -3.838 3.051 -1.428
H -1.594 1.411 1.092
H -0.359 -0.532 1.944
SMILES: CC(C)C[C@@](N)(O)Cc1ccccc1

12
C5H4F2O
C 1.084 0.395 0.767
C 0.803 -2.001 -0.361
H 1.455 -2.612 0.280
H 1.646 0.778 1.597
O 0.199 -2.478 -1.294
H -2.009 0.751 -0.804
C -1.319 1.021 -0.006
C 0.119 0.738 -0.333
F -1.475 2.351 0.242
H 0.466 1.288 -1.202
F -1.692 0.358 1.116
C 0.722 -0.588 -0.002
SMILES: O=CC1=C[C@@H]1C(F)F